Bond dissociation enthalpies, computed (gas phase, 298.15 K, ±2 kJ/mol)

C=C(C)NC(=O)O:

| bond | radicals formed | bond dissociation enthalpy (kJ/mol) |
| --- | --- | --- |
| C-H | [CH]=C(C)NC(=O)O + hydrogen atom, [H] | 476 |
| O-H | C=C(C)NC([O])=O + hydrogen atom, [H] | 462 |
| C-N | C=[C]C + [NH]C(=O)O | 453 |
| C-O | C=C(C)N[C]=O + hydroxyl radical, [OH] | 453 |
| C-C | C=[C]NC(=O)O + methyl radical, [CH3] | 426 |
| N-H | C=C(C)[N]C(=O)O + hydrogen atom, [H] | 406 |
| C-H | [CH2]C(=C)NC(=O)O + hydrogen atom, [H] | 375 |
| C-N | C=C(C)[NH] + O=[C]O | 365 |

O=CC1CCN(Cc2ccccc2)C(=O)C1:

| bond | radicals formed | bond dissociation enthalpy (kJ/mol) |
| --- | --- | --- |
| C-H | O=CC1CCN(Cc2cc[c]cc2)C(=O)C1 + hydrogen atom, [H] | 472 |
| C-H | O=CC1CCN(Cc2c[c]ccc2)C(=O)C1 + hydrogen atom, [H] | 472 |
| C-H | O=CC1CCN(Cc2[c]cccc2)C(=O)C1 + hydrogen atom, [H] | 471 |
| C-H | O=CC1[CH]CN(Cc2ccccc2)C(=O)C1 + hydrogen atom, [H] | 419 |
| C-C | [CH2]N1CCC(C=O)CC1=O + phenyl radical, [c]1ccccc1 | 406 |
| C-H | O=CC1[CH]C(=O)N(Cc2ccccc2)CC1 + hydrogen atom, [H] | 394 |
| C-H | O=CC1C[CH]N(Cc2ccccc2)C(=O)C1 + hydrogen atom, [H] | 382 |
| C-H | O=[C]C1CCN(Cc2ccccc2)C(=O)C1 + hydrogen atom, [H] | 375 |
| C-H | O=CC1CCN([CH]c2ccccc2)C(=O)C1 + hydrogen atom, [H] | 370 |
| C-H | O=C[C]1CCN(Cc2ccccc2)C(=O)C1 + hydrogen atom, [H] | 364 |
| C-N | O=CC1CC[N]C(=O)C1 + benzyl radical, [CH2]c1ccccc1 | 345 |
| C-C | formyl radical, [CH]=O + O=C1C[CH]CCN1Cc1ccccc1 | 343 |

N#Cc1ccc2cc(C3CC3)oc2c1:

| bond | radicals formed | bond dissociation enthalpy (kJ/mol) |
| --- | --- | --- |
| C-C | [C]#N + [c]1ccc2cc(C3CC3)oc2c1 | 563 |
| C-C | N#Cc1ccc2c[c]oc2c1 + [CH]1CC1 | 513 |
| C-H | N#Cc1ccc2[c]c(C3CC3)oc2c1 + hydrogen atom, [H] | 504 |
| C-H | N#Cc1[c]c2oc(C3CC3)cc2cc1 + hydrogen atom, [H] | 489 |
| C-H | N#Cc1[c]cc2cc(C3CC3)oc2c1 + hydrogen atom, [H] | 481 |
| C-H | N#Cc1c[c]c2cc(C3CC3)oc2c1 + hydrogen atom, [H] | 477 |
| C-H | N#Cc1ccc2cc(C3[CH]C3)oc2c1 + hydrogen atom, [H] | 456 |
| C-H | N#Cc1ccc2cc([C]3CC3)oc2c1 + hydrogen atom, [H] | 399 |